# Computed electron affinities of radicals (isolated molecules, 298.15 K, machine-learned potential, ±0.02 eV)

| radical | anion | electron affinity (eV) |
| --- | --- | --- |
| CC1CCC=C1C[O] | CC1CCC=C1C[O-] | 1.984 |